Geometry (computed, isolated molecules, Å, at the energy minimum)

13
C3H7NO2
O 0.5411 0.2022 -1.6581
O -0.7758 -1.5565 -0.1194
C -1.2425 -0.5363 0.7188
H 1.6872 -0.7504 -0.2969
C -0.2816 0.5663 1.0939
H -1.5400 -1.0122 1.6545
H -0.5394 -1.1466 -0.9599
H 2.3083 0.8297 -0.8135
H -2.1463 -0.0539 0.3222
H -0.6436 1.1483 1.9437
H 0.3807 1.0958 -1.9680
C 1.4152 0.2744 -0.5364
N 0.8369 0.9392 0.6192

Structure: OC/C=N\CO

19
C7H9NOS
C -1.2251 0.7762 1.6554
C 1.5547 -0.3889 -0.1221
H 2.0878 1.0134 -3.1262
H -0.4102 -1.7931 1.0464
C 2.3408 0.3624 -1.0411
O -0.6071 1.9062 1.0585
S 0.2051 -0.2870 -2.2855
H 1.8534 -0.6087 0.8928
H -3.1407 0.6490 0.5656
N -2.0085 -0.8862 -0.0521
H 3.3071 0.7829 -0.8111
H -0.0254 1.5803 0.3640
C -0.7217 -1.5908 0.0195
C 1.7287 0.4946 -2.2538
H -1.7751 1.1549 2.5145
H -0.8594 -2.5511 -0.4740
C -2.1904 0.1335 0.6881
C 0.3666 -0.8121 -0.6549
H -0.4809 0.0645 2.0159

Structure: OC/C=N\Cc1cccs1

18
C5H10ClNO
C 1.3868 -0.6269 0.4671
N 1.2590 0.1036 -0.7793
H 2.0467 -2.5804 1.1005
C -1.6981 1.5492 0.1526
Cl 0.4280 -2.9747 -0.5454
H -1.0693 2.5584 1.7004
H -1.2649 -0.5469 0.1292
C 0.1150 0.4755 -1.1868
H 0.1124 1.0291 -2.1261
H 2.2101 -0.1689 1.0191
O -0.8488 1.7277 1.2775
H 2.6037 -2.1027 -0.5223
H -1.6344 2.4094 -0.5212
C 1.7820 -2.0597 0.1857
H -1.9513 0.0729 -1.3634
H -2.7383 1.4370 0.4683
C -1.2428 0.2911 -0.5626
H 0.5044 -0.5936 1.1067

Structure: OCC/C=N\CCCl

16
C4H9NO2
C 1.9430 0.1433 -0.6842
H 1.7118 -1.7145 0.3843
N -0.7271 0.2908 0.1755
H 1.0902 -1.7497 -1.2524
H 2.0514 0.7443 0.2233
O -2.0973 1.3313 1.7650
H -0.7673 -1.7369 0.5286
H -1.6879 2.1417 1.4528
H 2.9395 -0.1174 -1.0349
H 0.4797 1.1599 -1.3566
C 1.1701 -1.1233 -0.3595
H -2.7220 0.7275 -0.1113
C -2.0706 0.4106 0.7070
O 1.3342 0.8942 -1.7139
C -0.2090 -0.8687 0.1601
H -2.4387 -0.5332 1.1163

Structure: OCC/C=N/CO

16
C4H9NO2
C 0.7800 -0.2261 1.1025
H -0.9268 -0.5837 -1.2016
H 1.6602 -0.0418 -2.2027
H 1.4857 -0.8798 1.6136
C -1.4262 0.5791 0.9567
H -1.0736 1.2933 0.2150
H -1.9990 1.0987 1.7240
C 1.0238 -0.3958 -1.3942
C 1.3126 0.4380 -0.1389
H 0.9045 1.4360 -0.2881
H 2.3934 0.5328 -0.0266
H 1.2778 -1.4448 -1.2073
O -0.2977 -0.2612 -1.8601
O -2.2491 -0.3267 0.2411
N -0.3850 -0.1845 1.6160
H -2.4808 -1.0335 0.8505

Structure: OCC/C=N\CO

26
C10H13NO2
C -0.0468 -1.2124 -1.1746
O 1.8266 -0.5359 0.2357
H -0.2527 -0.2036 -1.5003
H 0.0389 0.2543 1.4674
H 1.7230 0.6790 -1.4234
C -1.1535 2.1230 1.5351
C -0.6220 -3.5626 -1.2091
H 2.0206 -2.9713 0.8472
C 0.4088 -3.8200 -0.3080
H -1.9511 4.1094 1.4066
H -2.1034 1.6458 1.2770
H 2.7440 1.2122 -0.0783
C 1.2118 -2.7892 0.1545
H 0.5914 -4.8291 0.0332
H -0.4898 3.1276 -0.7570
H -1.6439 -2.0449 -2.3266
H -1.2450 -4.3674 -1.5705
H -1.1061 2.1398 2.6276
H -0.1917 4.0275 1.2974
C 1.7918 0.7545 -0.3368
C 0.9863 -1.4849 -0.2828
C -1.1220 3.5403 0.9908
C -0.0486 1.2498 1.0289
N 0.7440 1.6390 0.1153
C -0.8419 -2.2610 -1.6351
O -1.2685 3.5803 -0.4141

Structure: OCC/C=N/COc1ccccc1